# Reaction enthalpies from bond strengths (calculated, isolated molecules, 298.15 K, bond dissociation enthalpies in kcal/mol, machine-learned potential, ±0.6 kcal/mol)

C=CC(CC(C=C)S(C)(=O)=O)C(F)(F)F + [H][H] -> F + C=CC(CC(C=C)S(C)(=O)=O)C(F)F: ΔH -7.2 kcal/mol
  broken: F-C in C=CC(CC(C=C)S(C)(=O)=O)C(F)(F)F 127.6, H-H in [H][H] 104.1
  formed: F-H in F 136.3, C-H in C=CC(CC(C=C)S(C)(=O)=O)C(F)F 102.6

C=CC(CC(C=C)S(C)(=O)=O)c1ccc(N)cc1 + Cl -> Nc1ccc(Cl)cc1 + C=CCCC(C=C)S(C)(=O)=O: ΔH 9.8 kcal/mol
  broken: C-C in C=CC(CC(C=C)S(C)(=O)=O)c1ccc(N)cc1 90.2, Cl-H in Cl 103.0
  formed: C-Cl in Nc1ccc(Cl)cc1 97.6, C-H in C=CCCC(C=C)S(C)(=O)=O 85.8